Geometry (computed, isolated molecules, Å, at the energy minimum)

16
C6H9N
C 2.054 -1.259 1.010
H -2.192 -0.106 0.445
C 0.656 -0.418 -0.842
C -0.988 1.257 -0.726
H 1.174 -1.195 -1.399
H 0.250 -0.226 1.264
H -2.930 1.480 0.195
H -1.152 2.077 -1.423
H 1.583 0.758 0.701
C 1.114 -0.223 0.597
C 2.825 -2.134 1.310
N -0.254 0.226 -1.446
H -2.877 0.304 -1.126
C -2.331 0.702 -0.273
H -0.437 1.658 0.129
H 3.505 -2.901 1.585

Structure: C#CC/C=N\CC

28
C11H16O
C -0.493 2.144 -0.369
H 1.464 0.903 -1.932
H 0.435 2.625 -0.085
C 2.113 -1.505 1.948
C 0.862 0.235 -1.313
H 0.195 -3.083 0.962
H -0.302 -2.128 -0.433
C 1.069 -1.122 0.913
H -0.636 -0.168 1.055
H 1.316 -2.841 -0.389
C 1.691 -0.127 -0.075
H 2.521 -0.612 2.419
C -2.903 2.147 -0.424
H -1.710 3.713 0.435
H 2.641 -0.543 -0.420
H -1.656 -0.647 -1.879
H 1.653 -2.122 2.720
C -1.702 2.759 -0.073
C -2.881 0.921 -1.076
H 0.681 -0.658 -1.912
C 0.540 -2.369 0.216
H -3.845 2.623 -0.191
H 1.927 0.779 0.487
H -3.807 0.438 -1.355
C -1.665 0.308 -1.369
O 0.021 -0.511 1.668
H 2.926 -2.065 1.488
C -0.456 0.907 -1.017

Structure: CC(C)(O)CCc1ccccc1

37
C12H22N2O
H 2.669 0.829 -2.623
H 0.694 2.041 -0.702
H -3.525 0.095 1.550
H -1.276 -2.409 -1.992
C -3.737 0.460 -1.116
H -2.776 -1.824 -0.032
H 1.186 -0.559 3.046
H 3.277 0.755 0.255
C 2.197 0.909 0.346
C 2.028 -0.316 2.402
C -1.178 -1.436 -1.535
O 0.153 -0.256 0.242
C -2.748 0.697 1.053
H 3.133 -1.581 0.976
H -0.400 -2.270 0.373
C 2.104 -1.299 1.195
C -2.077 -1.063 -0.384
C 1.802 0.662 -1.984
H -0.938 -0.613 -2.192
H -4.577 -0.144 -0.739
H -4.035 1.507 -1.100
C 1.723 1.718 -0.849
N -2.533 0.289 -0.324
N 1.947 -0.659 -1.309
H -3.060 1.741 1.077
C 1.581 -0.444 0.054
H 2.930 -0.394 3.008
H 2.530 1.837 2.299
C 1.868 1.122 1.814
H 0.844 1.470 1.930
H -1.816 0.596 1.605
C -0.629 -1.335 -0.128
H -3.540 0.170 -2.146
H 0.911 0.700 -2.613
H 1.533 -2.210 1.364
H 2.340 2.588 -1.064
H 1.394 -1.374 -1.757

Structure: CN(C)[C@H]1C[C@H]1O[C@]12CCC[C@@H]1CCN2

35
C9H12B2F2N2O8
O -3.318 1.137 -2.306
H 1.356 -1.174 -2.082
F -1.779 3.252 -0.208
C -0.714 -0.714 -2.477
C 1.220 1.244 1.700
O 3.384 -0.749 3.183
O 0.260 -2.928 -2.238
O 1.857 -2.399 2.634
H 0.342 -2.950 -1.280
H 3.630 0.176 3.047
H 0.792 -1.621 -3.691
H -0.501 0.297 -2.818
O -3.479 0.892 0.112
N -1.219 -0.647 -1.091
H -4.178 0.722 -2.382
O 1.470 2.947 3.226
H 0.267 3.059 1.088
H -1.449 -1.585 -0.786
C 0.346 1.994 0.940
N 2.032 2.054 2.625
C 0.471 -0.773 0.708
H -4.325 0.459 -0.001
B 2.256 -1.082 2.537
C -0.368 -0.032 -0.143
C 1.330 -0.160 1.642
O 3.243 1.835 2.700
C -0.444 1.343 0.003
H 2.478 -2.923 3.147
F -0.905 2.420 -2.026
O 0.383 -2.119 0.552
C 0.512 -1.593 -2.638
H -1.527 -1.108 -3.084
H 0.875 -2.551 1.273
C -1.471 2.066 -0.824
B -2.826 1.212 -1.041

Structure: O=[N+]([O-])c1cc(C(F)(F)B(O)O)c(NCCO)c(O)c1B(O)O

31
C14H16O
C -0.756 0.199 0.844
C 0.742 2.015 -0.016
C -0.526 -0.730 -0.179
O 3.647 3.086 -0.808
H -2.113 -4.280 -2.642
H 1.291 3.971 -0.698
C -0.046 1.480 0.924
C -0.813 -2.474 -2.743
C 2.970 3.029 0.193
H -0.312 -3.749 -1.022
H 2.921 1.857 1.981
H 0.215 -0.524 -0.940
H -2.955 -2.719 -2.223
C 1.475 3.312 0.149
H -1.883 0.591 2.626
C -1.697 -0.114 1.826
C -2.398 -1.314 1.781
H 1.158 3.803 1.071
C -1.220 -1.932 -0.237
H -2.709 -3.151 0.713
C 3.535 2.637 1.531
C -2.023 -3.257 -2.312
H 3.505 3.499 2.199
C -0.947 -2.923 -1.317
H 0.908 1.497 -0.954
H -0.083 -2.966 -3.366
H -0.953 -1.423 -2.944
H -3.128 -1.541 2.545
C -2.164 -2.218 0.755
H -0.201 2.040 1.842
H 4.560 2.296 1.421

Structure: CC(=O)C/C=C/c1cccc(C2CC2)c1